**Computed tautomers (gas phase, 298.15 K, ±0.7 kcal/mol)**

tautomer A: tautomer B | ΔH (A to B) (kcal/mol) | ΔG (A to B) (kcal/mol) | B at equilibrium (%)
- C#CC(N=C(O)c1ccccc1)N(C)C: C#CC(NC(=O)c1ccccc1)N(C)C | -8.3 | -8.7 | >99